## Electron affinities of radicals, computed (isolated molecules, 298.15 K, from a machine-learned potential, ±0.5 kcal/mol)

radical: anion | electron affinity (kcal/mol)
N#Cc1cc([S])[nH]n1: N#Cc1cc([S-])[nH]n1 | 72.4
N#CC1=N[N]C(S)=C1: N#Cc1cc(S)[n-]n1 | 83.6
[CH2]C(=O)OCOC=O: [CH2-]C(=O)OCOC=O | 54.2